Computed conformers (isolated molecules, atoms numbered as in the SMILES, hydrogens last, ±0.4 kJ/mol)

CC(C)(C)[C@@]12CCS[C@@H]1O[C@@H](S(C)(=O)=O)S2

| conformer | shape | ΔE (kJ/mol) |
| --- | --- | --- |
| 1 | C1-C2-C5-C6 -54°; O10-C11-S12-C13 -60° | 0.00 |
| 2 | C1-C2-C5-C6 -57°; O10-C11-S12-C13 55° | 1.12 |
| 3 | C1-C2-C5-C6 -44°; O10-C11-S12-C13 -61° | 7.19 |
| 4 | C1-C2-C5-C6 -54°; O10-C11-S12-C13 174° | 11.33 |
| 5 | C1-C2-C5-C6 175°; O10-C11-S12-C13 165° | 17.44 |

CC(C)(C)[C@@]12CCS[C@H]1O[C@H](S(C)(=O)=O)S2

| conformer | shape | ΔE (kJ/mol) |
| --- | --- | --- |
| 1 | C1-C2-C5-C6 -162°; O10-C11-S12-C13 62° | 0.00 |
| 2 | C1-C2-C5-C6 -40°; O10-C11-S12-C13 -55° | 9.76 |
| 3 | C1-C2-C5-C6 77°; O10-C11-S12-C13 -171° | 11.12 |

OB(O)c1cnc(CS[C@@H]2CNCCc3[nH]ccc32)nn1

| conformer | shape | ΔE (kJ/mol) |
| --- | --- | --- |
| 1 | H22-O1-B2-O3 179°; O1-B2-O3-H23 -1°; O1-B2-C4-C5 -178°; N6-C7-C8-S9 80°; C7-C8-S9-C10 63°; hydrogen bond O1-H···N21 2.25 Å | 0.00 |
| 2 | H22-O1-B2-O3 -180°; O1-B2-O3-H23 0°; O1-B2-C4-C5 -180°; N6-C7-C8-S9 -73°; C7-C8-S9-C10 -100°; hydrogen bond O1-H···N21 2.29 Å | 8.46 |
| 3 | H22-O1-B2-O3 179°; O1-B2-O3-H23 -1°; O1-B2-C4-C5 -179°; N6-C7-C8-S9 77°; C7-C8-S9-C10 66°; hydrogen bond O1-H···N21 2.24 Å | 9.16 |
| 4 | H22-O1-B2-O3 179°; O1-B2-O3-H23 180°; O1-B2-C4-C5 -2°; N6-C7-C8-S9 80°; C7-C8-S9-C10 60°; hydrogen bond O3-H···N21 2.20 Å | 14.41 |
| 5 | H22-O1-B2-O3 0°; O1-B2-O3-H23 -180°; O1-B2-C4-C5 0°; N6-C7-C8-S9 80°; C7-C8-S9-C10 -158°; hydrogen bond O3-H···N21 2.29 Å | 16.75 |

CP(C)N(C(N)=O)[C@@H]1CS[C@@H](F)[C@@H]1C(=O)[C@H]1C[C@H]1CN

| conformer | shape | ΔE (kJ/mol) |
| --- | --- | --- |
| 1 | C1-P2-N4-C5 128°; P2-N4-C5-N6 7°; N4-C5-N6-H27 -18°; P2-N4-C8-C9 -129°; C11-C13-C14-O15 143° | 0.00 |
| 2 | C1-P2-N4-C5 -123°; P2-N4-C5-N6 4°; N4-C5-N6-H27 -13°; P2-N4-C8-C9 -124°; C11-C13-C14-O15 -21° | 3.04 |
| 3 | C1-P2-N4-C5 -29°; P2-N4-C5-N6 140°; N4-C5-N6-H27 -36°; P2-N4-C8-C9 77°; C11-C13-C14-O15 -152°; hydrogen bond N6-H···O15 2.19 Å | 3.47 |
| 4 | C1-P2-N4-C5 -122°; P2-N4-C5-N6 -10°; N4-C5-N6-H27 14°; P2-N4-C8-C9 -107°; C11-C13-C14-O15 156°; hydrogen bond N20-H···O15 2.13 Å | 3.74 |
| 5 | C1-P2-N4-C5 -50°; P2-N4-C5-N6 177°; N4-C5-N6-H27 -39°; P2-N4-C8-C9 43°; C11-C13-C14-O15 174°; hydrogen bond N6-H···O15 2.01 Å | 13.09 |

CP(C)N(C(N)=O)[C@@H]1CS[C@@H](F)[C@H]1C(=O)[C@@H]1C[C@@H]1CN

| conformer | shape | ΔE (kJ/mol) |
| --- | --- | --- |
| 1 | C1-P2-N4-C5 133°; P2-N4-C5-N6 -14°; N4-C5-N6-H27 17°; P2-N4-C8-C9 -101°; C11-C13-C14-O15 105° | 0.00 |
| 2 | C1-P2-N4-C5 132°; P2-N4-C5-N6 -14°; N4-C5-N6-H27 168°; P2-N4-C8-C9 -101°; C11-C13-C14-O15 111° | 4.72 |
| 3 | C1-P2-N4-C5 140°; P2-N4-C5-N6 -7°; N4-C5-N6-H27 -163°; P2-N4-C8-C9 -102°; C11-C13-C14-O15 104° | 10.10 |
| 4 | C1-P2-N4-C5 55°; P2-N4-C5-N6 177°; N4-C5-N6-H27 -169°; P2-N4-C8-C9 102°; C11-C13-C14-O15 105° | 22.38 |
| 5 | C1-P2-N4-C5 -47°; P2-N4-C5-N6 -15°; N4-C5-N6-H27 -168°; P2-N4-C8-C9 114°; C11-C13-C14-O15 113° | 32.28 |

CP(C)N(C(N)=O)[C@@H]1CS[C@@H](F)[C@H]1C(=O)[C@H]1C[C@@H]1CN

| conformer | shape | ΔE (kJ/mol) |
| --- | --- | --- |
| 1 | C1-P2-N4-C5 -124°; P2-N4-C5-N6 -14°; N4-C5-N6-H27 16°; P2-N4-C8-C9 -101°; C11-C13-C14-O15 106° | 0.00 |
| 2 | C1-P2-N4-C5 58°; P2-N4-C5-N6 165°; N4-C5-N6-H27 -39°; P2-N4-C8-C9 59°; C11-C13-C14-O15 105°; hydrogen bond N6-H···O15 2.01 Å | 0.05 |
| 3 | C1-P2-N4-C5 132°; P2-N4-C5-N6 -12°; N4-C5-N6-H27 16°; P2-N4-C8-C9 -102°; C11-C13-C14-O15 85° | 6.83 |
| 4 | C1-P2-N4-C5 -47°; P2-N4-C5-N6 166°; N4-C5-N6-H27 -39°; P2-N4-C8-C9 60°; C11-C13-C14-O15 106°; hydrogen bond N6-H···O15 2.01 Å | 15.23 |